Calculated tautomers (isolated molecules, 298.15 K, ±1.5 kJ/mol)

tautomer A        tautomer B           ΔH (A to B) (kJ/mol)  ΔG (A to B) (kJ/mol)
Oc1cnc(Br)nc1     O=C1C=NC(Br)=NC1     86                    84
Oc1cnc(C2CC2)nc1  O=C1C=NC(C2CC2)=NC1  86                    84
Oc1cnc(F)nc1      O=C1C=NC(F)=NC1      85                    82
Oc1ncc(S)cn1      O=c1ncc(S)c[nH]1     12                    12
Oc1ncc(S)cn1      OC1=NCC(=S)C=N1      111                   112
Oc1ncc(S)cn1      O=C1N=CC(=S)CN1      84                    82